Computed isomers of C17H27N (isolated molecules, 298.15 K, ±0.3 kcal/mol)

isomer: ΔH relative to the lowest isomer listed (kcal/mol)
CC(C)[C@@H]1CC[C@@H]([C@H](C)c2ccncc2)C[C@@H]1C: 0.0
CC(C)[C@@H]1CC[C@@H]([C@@H](C)c2ccncc2)C[C@@H]1C: 0.9
CC(C)[C@@H]1CC[C@H]([C@@H](C)c2ccncc2)C[C@H]1C: 1.4
CC(C)[C@@H]1CC[C@H]([C@@H](C)c2ccncc2)C[C@@H]1C: 4.4